**Conformers (computed, gas phase, atoms numbered as in the SMILES, hydrogens last, from a machine-learned potential, ±0.4 kJ/mol)**

C=CCCC(=O)C(=O)C[Si](C)(C)C

conformer,shape,relative energy (kJ/mol)
1,C1-C2-C3-C4 110°; C2-C3-C4-C5 -73°; C3-C4-C5-O6 -21°; C4-C5-C7-O8 2°; C5-C7-C9-Si10 91°,0.0
2,C1-C2-C3-C4 -115°; C2-C3-C4-C5 -70°; C3-C4-C5-O6 -4°; C4-C5-C7-O8 0°; C5-C7-C9-Si10 -92°,0.6
3,C1-C2-C3-C4 119°; C2-C3-C4-C5 -54°; C3-C4-C5-O6 115°; C4-C5-C7-O8 -14°; C5-C7-C9-Si10 95°,2.2
4,C1-C2-C3-C4 4°; C2-C3-C4-C5 73°; C3-C4-C5-O6 23°; C4-C5-C7-O8 7°; C5-C7-C9-Si10 91°,2.6
5,C1-C2-C3-C4 -119°; C2-C3-C4-C5 -177°; C3-C4-C5-O6 3°; C4-C5-C7-O8 -5°; C5-C7-C9-Si10 80°,3.5

C=CCCC(=O)C(=O)Cc1ccccc1

conformer,shape,relative energy (kJ/mol)
1,C1-C2-C3-C4 116°; C2-C3-C4-C5 61°; C3-C4-C5-O6 -115°; C4-C5-C7-O8 27°; C5-C7-C9-C10 69°,0.0
2,C1-C2-C3-C4 0°; C2-C3-C4-C5 -72°; C3-C4-C5-O6 -25°; C4-C5-C7-O8 23°; C5-C7-C9-C10 71°,0.8
3,C1-C2-C3-C4 -118°; C2-C3-C4-C5 -176°; C3-C4-C5-O6 1°; C4-C5-C7-O8 15°; C5-C7-C9-C10 77°,2.7
4,C1-C2-C3-C4 120°; C2-C3-C4-C5 -56°; C3-C4-C5-O6 106°; C4-C5-C7-O8 2°; C5-C7-C9-C10 81°,5.7
5,C1-C2-C3-C4 117°; C2-C3-C4-C5 177°; C3-C4-C5-O6 93°; C4-C5-C7-O8 10°; C5-C7-C9-C10 79°,6.1

C=CCCC(=O)C(C)=O

conformer,shape,relative energy (kJ/mol)
1,C1-C2-C3-C4 118°; C2-C3-C4-C5 179°; C3-C4-C5-O6 -1°; C4-C5-C7-C8 -178°,0.0
2,C1-C2-C3-C4 0°; C2-C3-C4-C5 -180°; C3-C4-C5-O6 0°; C4-C5-C7-C8 180°,0.0
3,C1-C2-C3-C4 -114°; C2-C3-C4-C5 -69°; C3-C4-C5-O6 -7°; C4-C5-C7-C8 -179°,0.0
4,C1-C2-C3-C4 119°; C2-C3-C4-C5 -52°; C3-C4-C5-O6 119°; C4-C5-C7-C8 165°,0.7
5,C1-C2-C3-C4 112°; C2-C3-C4-C5 -74°; C3-C4-C5-O6 -18°; C4-C5-C7-C8 179°,1.0

CC#CCC(=O)C(=O)CB(O)O

conformer,shape,relative energy (kJ/mol)
1,C3-C4-C5-O6 115°; C4-C5-C7-O8 -35°; C5-C7-C9-B10 78°; C7-C9-B10-O11 129°; C9-B10-O11-H20 178°; hydrogen bond O12-H···O6 1.87 Å,0.0
2,C3-C4-C5-O6 115°; C4-C5-C7-O8 -31°; C5-C7-C9-B10 -82°; C7-C9-B10-O11 -172°; C9-B10-O11-H20 -179°,4.9
3,C3-C4-C5-O6 107°; C4-C5-C7-O8 -14°; C5-C7-C9-B10 62°; C7-C9-B10-O11 36°; C9-B10-O11-H20 180°,12.8
4,C3-C4-C5-O6 99°; C4-C5-C7-O8 -7°; C5-C7-C9-B10 -72°; C7-C9-B10-O11 69°; C9-B10-O11-H20 -1°; hydrogen bond O11-H···O6 2.04 Å,13.8

CC#CCC(=O)C(=O)CC

conformer,shape,relative energy (kJ/mol)
1,C3-C4-C5-O6 0°; C4-C5-C7-O8 0°; C5-C7-C9-C10 180°,0.0
2,C3-C4-C5-O6 -1°; C4-C5-C7-O8 -1°; C5-C7-C9-C10 179°,0.1
3,C3-C4-C5-O6 -113°; C4-C5-C7-O8 26°; C5-C7-C9-C10 -180°,0.6
4,C3-C4-C5-O6 -112°; C4-C5-C7-O8 30°; C5-C7-C9-C10 69°,2.7
5,C3-C4-C5-O6 2°; C4-C5-C7-O8 -4°; C5-C7-C9-C10 -77°,3.7

CC#CCC(=O)C(=O)CC(C)(C)C

conformer,shape,relative energy (kJ/mol)
1,C3-C4-C5-O6 -116°; C4-C5-C7-O8 25°; C5-C7-C9-C10 89°; C7-C9-C10-C11 -62°,0.0
2,C3-C4-C5-O6 0°; C4-C5-C7-O8 9°; C5-C7-C9-C10 96°; C7-C9-C10-C11 -174°,3.8
3,C3-C4-C5-O6 0°; C4-C5-C7-O8 0°; C5-C7-C9-C10 -180°; C7-C9-C10-C11 180°,5.9